Bond dissociation enthalpies (calculated, isolated molecules, 298.15 K, ±2 kJ/mol)

C[Si](C)(C)CC(CC=O)C(=O)O

bond: radicals formed | bond dissociation enthalpy (kJ/mol)
C-Si: methyl radical, [CH3] + C[Si](C)CC(CC=O)C(=O)O | 388.6
C-Si: C[Si](C)C + [CH2]C(CC=O)C(=O)O | 378.0
C-C: [CH2][Si](C)(C)C + O=CC[CH]C(=O)O | 337.8
C-C: C[Si](C)(C)C[CH]C(=O)O + [CH2]C=O | 298.3
C-C: [CH2]C(C[Si](C)(C)C)C(=O)O + formyl radical, [CH]=O | 353.6
C-C: C[Si](C)(C)C[CH]CC=O + O=[C]O | 371.7
C-O: C[Si](C)(C)CC([C]=O)CC=O + hydroxyl radical, [OH] | 457.9
C-H: [CH2][Si](C)(C)CC(CC=O)C(=O)O + hydrogen atom, [H] | 424.5
C-H: C[Si](C)(C)[CH]C(CC=O)C(=O)O + hydrogen atom, [H] | 405.4
C-H: C[Si](C)(C)C[C](CC=O)C(=O)O + hydrogen atom, [H] | 362.7
C-H: C[Si](C)(C)CC([CH]C=O)C(=O)O + hydrogen atom, [H] | 384.1
C-H: C[Si](C)(C)CC(C[C]=O)C(=O)O + hydrogen atom, [H] | 375.8
O-H: C[Si](C)(C)CC(CC=O)C([O])=O + hydrogen atom, [H] | 459.1

C[Si](C)(C)CCCC=O

C-Si: methyl radical, [CH3] + C[Si](C)CCCC=O | 388.3
C-Si: C[Si](C)C + [CH2]CCC=O | 376.2
C-C: [CH2][Si](C)(C)C + [CH2]CC=O | 360.8
C-C: [CH2]C[Si](C)(C)C + [CH2]C=O | 335.1
C-C: [CH2]CC[Si](C)(C)C + formyl radical, [CH]=O | 351.7
C-H: [CH2][Si](C)(C)CCCC=O + hydrogen atom, [H] | 423.4
C-H: C[Si](C)(C)[CH]CCC=O + hydrogen atom, [H] | 410.2
C-H: C[Si](C)(C)C[CH]CC=O + hydrogen atom, [H] | 402.6
C-H: C[Si](C)(C)CC[CH]C=O + hydrogen atom, [H] | 378.1
C-H: C[Si](C)(C)CCC[C]=O + hydrogen atom, [H] | 372.4

Cc1ccc(C(C)CC=O)cc1

C-C: methyl radical, [CH3] + CC(CC=O)c1cc[c]cc1 | 432.6
C-C: Cc1cc[c]cc1 + C[CH]CC=O | 422.8
C-C: Cc1ccc([CH]CC=O)cc1 + methyl radical, [CH3] | 321.7
C-C: C[CH]c1ccc(C)cc1 + [CH2]C=O | 290.7
C-C: [CH2]C(C)c1ccc(C)cc1 + formyl radical, [CH]=O | 350.3
C-H: [CH2]c1ccc(C(C)CC=O)cc1 + hydrogen atom, [H] | 374.4
C-H: Cc1[c]cc(C(C)CC=O)cc1 + hydrogen atom, [H] | 470.3
C-H: Cc1c[c]c(C(C)CC=O)cc1 + hydrogen atom, [H] | 466.8
C-H: C[C](CC=O)c1ccc(C)cc1 + hydrogen atom, [H] | 363.4
C-H: [CH2]C(CC=O)c1ccc(C)cc1 + hydrogen atom, [H] | 425.2
C-H: Cc1ccc(C(C)[CH]C=O)cc1 + hydrogen atom, [H] | 379.1
C-H: Cc1ccc(C(C)C[C]=O)cc1 + hydrogen atom, [H] | 372.3

N#CC(CC=O)Cc1ccccc1

C-C: [C]#N + O=CC[CH]Cc1ccccc1 | 498.1
C-C: N#C[CH]Cc1ccccc1 + [CH2]C=O | 316.6
C-C: [CH2]C(C#N)Cc1ccccc1 + formyl radical, [CH]=O | 355.8
C-C: N#C[CH]CC=O + benzyl radical, [CH2]c1ccccc1 | 296.3
C-C: [CH2]C(C#N)CC=O + phenyl radical, [c]1ccccc1 | 438.9
C-H: N#C[C](CC=O)Cc1ccccc1 + hydrogen atom, [H] | 379.9
C-H: N#CC([CH]C=O)Cc1ccccc1 + hydrogen atom, [H] | 388.1
C-H: N#CC(C[C]=O)Cc1ccccc1 + hydrogen atom, [H] | 376.9
C-H: N#CC([CH]c1ccccc1)CC=O + hydrogen atom, [H] | 379.7
C-H: N#CC(CC=O)Cc1[c]cccc1 + hydrogen atom, [H] | 473.4
C-H: N#CC(CC=O)Cc1c[c]ccc1 + hydrogen atom, [H] | 471.9
C-H: N#CC(CC=O)Cc1cc[c]cc1 + hydrogen atom, [H] | 472.7

N#CC(CCl)CC=O

C-C: [C]#N + O=CC[CH]CCl | 486.6
C-C: N#C[CH]CC=O + [CH2]Cl | 332.5
C-Cl: [CH2]C(C#N)CC=O + chlorine atom, [Cl] | 353.7
C-C: N#C[CH]CCl + [CH2]C=O | 316.5
C-C: [CH2]C(C#N)CCl + formyl radical, [CH]=O | 354.3
C-H: N#C[C](CCl)CC=O + hydrogen atom, [H] | 382.1
C-H: N#CC([CH]Cl)CC=O + hydrogen atom, [H] | 413.4
C-H: N#CC([CH]C=O)CCl + hydrogen atom, [H] | 391.2
C-H: N#CC(CCl)C[C]=O + hydrogen atom, [H] | 379.2

N#CCC(CC=O)Cc1ccccc1

C-C: [C]#N + [CH2]C(CC=O)Cc1ccccc1 | 516.0
C-C: [CH2]C#N + O=CC[CH]Cc1ccccc1 | 351.6
C-C: N#CC[CH]Cc1ccccc1 + [CH2]C=O | 353.2
C-C: [CH2]C(CC#N)Cc1ccccc1 + formyl radical, [CH]=O | 355.2
C-C: N#CC[CH]CC=O + benzyl radical, [CH2]c1ccccc1 | 332.2
C-C: [CH2]C(CC#N)CC=O + phenyl radical, [c]1ccccc1 | 438.4
C-H: N#C[CH]C(CC=O)Cc1ccccc1 + hydrogen atom, [H] | 395.4
C-H: N#CC[C](CC=O)Cc1ccccc1 + hydrogen atom, [H] | 414.4
C-H: N#CCC([CH]C=O)Cc1ccccc1 + hydrogen atom, [H] | 386.0
C-H: N#CCC(C[C]=O)Cc1ccccc1 + hydrogen atom, [H] | 376.3
C-H: N#CCC([CH]c1ccccc1)CC=O + hydrogen atom, [H] | 375.0
C-H: N#CCC(CC=O)Cc1[c]cccc1 + hydrogen atom, [H] | 470.3
C-H: N#CCC(CC=O)Cc1c[c]ccc1 + hydrogen atom, [H] | 471.3
C-H: N#CCC(CC=O)Cc1cc[c]cc1 + hydrogen atom, [H] | 472.8

N#CCC([SiH3])CC=O

C-C: [C]#N + [CH2]C([SiH3])CC=O | 498.9
C-C: [CH2]C#N + O=CC[CH][SiH3] | 326.6
C-Si: N#CC[CH]CC=O + [SiH3] | 348.6
C-C: N#CC[CH][SiH3] + [CH2]C=O | 336.3
C-C: [CH2]C([SiH3])CC#N + formyl radical, [CH]=O | 344.7
C-H: N#C[CH]C([SiH3])CC=O + hydrogen atom, [H] | 379.5
C-H: N#CC[C]([SiH3])CC=O + hydrogen atom, [H] | 401.1
Si-H: N#CCC([SiH2])CC=O + hydrogen atom, [H] | 387.9
C-H: N#CCC([SiH3])[CH]C=O + hydrogen atom, [H] | 373.4
C-H: N#CCC([SiH3])C[C]=O + hydrogen atom, [H] | 376.7

N#CCCC(F)CC=O

C-C: [C]#N + [CH2]CC(F)CC=O | 504.6
C-C: [CH2]C#N + [CH2]C(F)CC=O | 351.8
C-C: [CH2]CC#N + O=CC[CH]F | 389.3
C-F: N#CCC[CH]CC=O + fluorine atom, [F] | 477.4
C-C: N#CCC[CH]F + [CH2]C=O | 353.2
C-C: [CH2]C(F)CCC#N + formyl radical, [CH]=O | 349.3
C-H: N#C[CH]CC(F)CC=O + hydrogen atom, [H] | 392.6
C-H: N#CC[CH]C(F)CC=O + hydrogen atom, [H] | 423.2
C-H: N#CCC[C](F)CC=O + hydrogen atom, [H] | 412.0
C-H: N#CCCC(F)[CH]C=O + hydrogen atom, [H] | 388.2
C-H: N#CCCC(F)C[C]=O + hydrogen atom, [H] | 377.2